**Electron affinities of radicals, computed (gas phase, 298.15 K, machine-learned potential, ±1.9 kJ/mol)**

{"radical": "CC1CCN([O])CC1", "anion": "CC1CCN([O-])CC1", "electron_affinity_kj_per_mol": 56}
{"radical": "C=CCC(N)CC[NH]", "anion": "C=CCC(N)CC[NH-]", "electron_affinity_kj_per_mol": 103}
{"radical": "C=CCC([NH])CCN", "anion": "C=CCC([NH-])CCN", "electron_affinity_kj_per_mol": 113}
{"radical": "N#C[C](N)CB(O)O", "anion": "N#C[C-](N)CB(O)O", "electron_affinity_kj_per_mol": 122}
{"radical": "C#CC([NH])C(=O)OCS", "anion": "C#CC([NH-])C(=O)OCS", "electron_affinity_kj_per_mol": 164}
{"radical": "[CH2]C(=O)N1CCOC1", "anion": "[CH2-]C(=O)N1CCOC1", "electron_affinity_kj_per_mol": 169}
{"radical": "C#C[C](N)C(=O)OCS", "anion": "C#C[C-](N)C(=O)OCS", "electron_affinity_kj_per_mol": 170}
{"radical": "N#CC([NH])CB(O)O", "anion": "N#CC([NH-])CB(O)O", "electron_affinity_kj_per_mol": 178}
{"radical": "N#C[CH]c1ccno1", "anion": "N#C[CH-]c1ccno1", "electron_affinity_kj_per_mol": 236}
{"radical": "C#CC(N)C(=O)OC[S]", "anion": "C#CC(N)C(=O)OC[S-]", "electron_affinity_kj_per_mol": 248}
{"radical": "N#CC(N)CB([O])O", "anion": "N#CC(N)CB([O-])O", "electron_affinity_kj_per_mol": 328}
{"radical": "[C]#CC(N)C(=O)OCS", "anion": "[C-]#CC(N)C(=O)OCS", "electron_affinity_kj_per_mol": 332}